# Reaction enthalpies from bond strengths, computed (isolated molecules, 298.15 K, bond dissociation enthalpies in kJ/mol, from a machine-learned potential, ±2 kJ/mol)

C#CC1CC(=O)N(C(C)=O)C1 + F (hydrogen fluoride) -> CC(=O)F + C#CC1CNC(=O)C1: ΔH 24 kJ/mol
  broken: C-N in C#CC1CC(=O)N(C(C)=O)C1 416, F-H in F (hydrogen fluoride) 570
  formed: C-F in CC(=O)F 509, N-H in C#CC1CNC(=O)C1 453

C#CC1CC(=O)N(C2CC2)C1 + Cl (hydrogen chloride) -> C#CC1CN(C2CC2)C(=O)C1Cl + [H][H] (hydrogen): ΔH 74 kJ/mol
  broken: C-H in C#CC1CC(=O)N(C2CC2)C1 405, Cl-H in Cl (hydrogen chloride) 431
  formed: C-Cl in C#CC1CN(C2CC2)C(=O)C1Cl 327, H-H in [H][H] (hydrogen) 435